Isomers (computed, gas phase, 298.15 K, ±1 kJ/mol)

C6H7F3O3:

isomer: ΔH relative to the lowest isomer listed (kJ/mol)
- O=C[C@@H](C[C@@H]1CO1)OC(F)(F)F: 0
- O=C[C@@H](C[C@H]1CO1)OC(F)(F)F: 1

C16H18N2:

- N[C@@H]1CC[C@H](/C=N/c2ccc3ccccc3c2)C1: 0
- N[C@@H]1CC[C@@H](/C=N/c2ccc3ccccc3c2)C1: 2
- N[C@@H]1CC[C@H](/C=N\c2ccc3ccccc3c2)C1: 9
- N[C@@H]1CC[C@@H](/C=N\c2ccc3ccccc3c2)C1: 10

C6H8O3S:

- CS[C@@H](O)/C=C/C(=O)C=O: 0
- CS[C@@H](O)/C=C\C(=O)C=O: 7

C12H19ClN2O4S:

- C=C[C@@](CS)(NC(C)=O)O[C@H]1CCC[C@@](Cl)([N+](=O)[O-])C1: 0
- C=C[C@@](CS)(NC(C)=O)O[C@@H]1CCC[C@](Cl)([N+](=O)[O-])C1: 17
- C=C[C@@](CS)(NC(C)=O)O[C@H]1CCC[C@](Cl)([N+](=O)[O-])C1: 22
- C=C[C@@](CS)(NC(C)=O)O[C@@H]1CCC[C@@](Cl)([N+](=O)[O-])C1: 26